# Calculated reaction enthalpies from bond strengths (gas phase, 298.15 K, bond dissociation enthalpies in kJ/mol, from a machine-learned potential, ±2 kJ/mol)

CC(F)c1ccc(C#N)cc1 + N (ammonia) → N#Cc1ccc(N)cc1 + CCF; broken C-C in CC(F)c1ccc(C#N)cc1 431.8, N-H in N (ammonia) 448.6; formed C-N in N#Cc1ccc(N)cc1 444.1, C-H in CCF 415.0; ΔH 880.4 - 859.1 = 21.3 kJ/mol

CCC=CC(C)=O + [H][H] (hydrogen) → C=CC(C)=O + CC (ethane); broken C-C in CCC=CC(C)=O 421.8, H-H in [H][H] (hydrogen) 435.4; formed C-H in C=CC(C)=O 462.5, C-H in CC (ethane) 422.8; ΔH 857.2 - 885.3 = -28.1 kJ/mol

CP(C)c1nc[nH]n1 + N (ammonia) → CP(C)N + c1nc[nH]n1; broken P-C in CP(C)c1nc[nH]n1 386.6, N-H in N (ammonia) 448.6; formed P-N in CP(C)N 342.8, C-H in c1nc[nH]n1 497.7; ΔH 835.2 - 840.5 = -5.3 kJ/mol